## Bonds broken and formed, calculated (isolated molecules, 298.15 K, bond dissociation enthalpies in kJ/mol, ±2 kJ/mol)

C1CC2CCSCCC2O1 + chloromethane (CCl) → CC1COC2CCSCCC12 + hydrogen chloride (Cl)
Broken: C-H in C1CC2CCSCCC2O1 409, C-Cl in chloromethane (CCl) 350
Formed: C-C in CC1COC2CCSCCC12 369, H-Cl in hydrogen chloride (Cl) 431
ΔH = 759 - 800 = -41 kJ/mol